## Reaction enthalpies from bond strengths (calculated, isolated molecules, 298.15 K, bond dissociation enthalpies in kcal/mol, ±0.4 kcal/mol)

CSCC1CO1 + C (methane) → CCSC + C1CO1 (ethylene oxide)
Broken: C-C in CSCC1CO1 88.8, C-H in C (methane) 104.7
Formed: C-C in CCSC 81.9, C-H in C1CO1 (ethylene oxide) 103.9
ΔH = 193.5 - 185.8 = 7.7 kcal/mol